## Bond strengths of CN(C)c1cc(CO)ccc1CN (calculated, isolated molecules, 298.15 K, from a machine-learned potential, ±0.6 kcal/mol)

bond	radicals formed	bond dissociation enthalpy (kcal/mol)
C-N	methyl radical, [CH3] + C[N]c1cc(CO)ccc1CN	67.0
C-N	[CH2]c1ccc(CO)cc1N(C)C + amino radical, [NH2]	72.5
C-H	CN(C)c1cc(CO)ccc1[CH]N + hydrogen atom, [H]	79.8
C-O	[CH2]c1ccc(CN)c(N(C)C)c1 + hydroxyl radical, [OH]	81.2
C-H	CN(C)c1cc([CH]O)ccc1CN + hydrogen atom, [H]	83.4
C-H	[CH2]N(C)c1cc(CO)ccc1CN + hydrogen atom, [H]	92.1
C-C	CN(C)c1[c]ccc(CO)c1 + [CH2]N	92.6
C-N	C[N]C + NCc1[c]cc(CO)cc1	93.2
C-C	CN(C)c1c[c]ccc1CN + [CH2]O	99.1
N-H	CN(C)c1cc(CO)ccc1C[NH] + hydrogen atom, [H]	100.0
O-H	CN(C)c1cc(C[O])ccc1CN + hydrogen atom, [H]	105.0
C-H	CN(C)c1cc(CO)c[c]c1CN + hydrogen atom, [H]	112.0
C-H	CN(C)c1[c]c(CO)ccc1CN + hydrogen atom, [H]	112.4
C-H	CN(C)c1cc(CO)[c]cc1CN + hydrogen atom, [H]	113.0